Reaction thermochemistry (computed, gas phase, 298.15 K, from a machine-learned potential, ±0.03 eV)

| reaction | reaction enthalpy (eV) | Gibbs energy of reaction (eV) |
| --- | --- | --- |
| CC(=O)C(C)(C)CBr + ClCl = CC(C)(CBr)C(=O)CCl + Cl | -1.056 | -1.015 |
| CC(=O)C(C)(C)CC#N + ClCl = CC(C)(CC#N)C(=O)CCl + Cl | -1.001 | -0.956 |
| CC(=O)C(C)(C)CC(C)C + NO = CC(=NO)C(C)(C)CC(C)C + O | -0.462 | -0.398 |